## Interaction energies, computed (isolated molecules, molecules kept rigid in the shapes that they have in contact, zero with the same shapes far apart, from a machine-learned potential, ±0.1 kcal/mol)

### O=C=C/C=C/S and C#C (acetylene), S···C

| distance (Å) | energy (kcal/mol) |
| --- | --- |
| 3.32 | -1.3 |
| 3.52 | -2.3 |
| 3.72 | -2.5 |
| 3.92 | -2.4 |
| 4.12 | -2.1 |
| 4.42 | -1.6 |
| 4.72 | -1.2 |
| 5.22 | -0.7 |
| 5.72 | -0.5 |
| 6.72 | -0.2 |
| 7.72 | -0.1 |
| 9.72 | 0.0 |

### CC(C)/C=C/N and c1ccncc1 (pyridine), H···N

| distance (Å) | energy (kcal/mol) |
| --- | --- |
| 1.77 | -2.5 |
| 1.97 | -5.4 |
| 2.17 | -6.0 |
| 2.37 | -5.7 |
| 2.57 | -5.0 |
| 2.87 | -3.9 |
| 3.17 | -2.9 |
| 3.67 | -1.8 |
| 4.17 | -1.1 |
| 5.17 | -0.5 |
| 6.17 | -0.2 |
| 8.17 | -0.1 |

### COC[P@@H]C and CSC (dimethyl sulfide), P···S

| distance (Å) | energy (kcal/mol) |
| --- | --- |
| 3.36 | -2.8 |
| 3.56 | -4.0 |
| 3.76 | -4.2 |
| 3.96 | -4.0 |
| 4.16 | -3.6 |
| 4.46 | -2.9 |
| 4.76 | -2.3 |
| 5.26 | -1.4 |
| 5.76 | -0.9 |
| 6.76 | -0.4 |
| 7.76 | -0.2 |
| 9.76 | -0.1 |

### CS(C)=O (dimethyl sulfoxide) and O=c1cccc[nH]1 (2-pyridone), O···H

| distance (Å) | energy (kcal/mol) |
| --- | --- |
| 1.36 | -7.4 |
| 1.56 | -15.2 |
| 1.76 | -16.9 |
| 1.96 | -16.0 |
| 2.16 | -14.1 |
| 2.46 | -11.0 |
| 2.76 | -8.4 |
| 3.26 | -5.4 |
| 3.76 | -3.6 |
| 4.76 | -1.8 |
| 5.76 | -1.0 |
| 7.76 | -0.4 |

### NCN=C=S and O (water), N···H

| distance (Å) | energy (kcal/mol) |
| --- | --- |
| 1.61 | -1.7 |
| 1.81 | -5.4 |
| 2.01 | -6.2 |
| 2.21 | -5.8 |
| 2.41 | -5.0 |
| 2.71 | -3.7 |
| 3.01 | -2.6 |
| 3.51 | -1.5 |
| 4.01 | -0.8 |
| 5.01 | -0.3 |
| 6.01 | -0.1 |
| 8.01 | 0.0 |

### O=NCCS and c1cc[nH]c1 (pyrrole), S···C

| distance (Å) | energy (kcal/mol) |
| --- | --- |
| 3.46 | -4.5 |
| 3.66 | -6.5 |
| 3.86 | -7.0 |
| 4.06 | -6.7 |
| 4.26 | -6.0 |
| 4.56 | -4.9 |
| 4.86 | -3.8 |
| 5.36 | -2.4 |
| 5.86 | -1.6 |
| 6.86 | -0.7 |
| 7.86 | -0.3 |
| 9.86 | -0.1 |